Calculated isomers (isolated molecules, 298.15 K, ±3 kJ/mol):

**C15H13N5O2S**

isomer                                        enthalpy above the lowest of these (kJ/mol)
O=S(=O)(Nc1cccc(/C=N/c2ccccc2)c1)c1c[nH]nn1   98
O=C(Cc1nc(OCn2cccn2)n[nH]1)c1ccc2c(c1)SC2     101
O=S(=O)(Nc1ccncn1)c1ccc(/N=C/c2ccccc2)[nH]1   0
O[C@@H](c1ccccc1)[C@H]1CSc2ncc(Cc3nnno3)nc21  121

**C10H13N3O**

isomer                     enthalpy above the lowest of these (kJ/mol)
N#C[C@@](N)(CCO)Cc1ccncc1  0
CC(C)(C)n1nnc2ccc(O)cc21   7